Geometry, calculated (gas phase, Å, at the energy minimum):

**C[C@@H]1CS[C@@H]2C[C@](C(F)F)(C(C)(C)C)SCC[C@@H]12, C14H24F2S2**

Rotational constants (GHz): 0.579, 0.242, 0.214

42
C14H24F2S2
H 2.3274 -1.6725 -1.5143
C 3.2310 1.3160 -0.0817
H 0.7549 1.7697 0.6959
C -3.3855 2.0059 0.2074
C 0.3756 0.8343 0.2830
C 2.5809 -0.6148 -1.4676
F 2.1089 -1.1645 2.8457
H 0.0075 -1.3005 -1.6403
H -5.4582 0.5403 -0.7896
H 0.4760 -0.0575 2.7252
H -3.6814 0.0174 0.9309
H -1.7598 0.5641 -1.3469
H 3.5334 -0.4734 -1.9788
H -4.5990 -0.9514 -1.1486
C 1.4614 -0.1202 2.2675
H -3.4349 2.5379 -0.7431
H -2.5075 -1.7504 -1.3729
H 1.8324 -0.0448 -2.0194
H -4.1976 2.3514 0.8434
H 3.5026 -2.0266 0.7368
H 4.1901 1.3193 -0.6012
H -4.2119 0.5251 -2.0374
C -3.4367 0.4994 -0.0219
S -1.7917 2.3482 1.0090
C -0.4484 -1.8891 -0.8458
C -1.8667 -1.4239 -0.5500
C -4.4859 0.1277 -1.0583
F 2.1486 1.0003 2.6226
C -1.0991 0.6829 0.6776
C 2.7300 -0.1359 -0.0197
H 0.4302 0.9486 -0.7999
H 4.7063 -0.9680 -0.0037
S 0.6500 -1.9585 0.5914
C 1.3558 -0.2632 0.7413
H 4.1012 -0.6134 1.6129
H -1.1992 0.0903 1.5881
C 3.8205 -0.9902 0.6321
H -2.2250 -1.9233 0.3542
H 3.3818 1.7471 0.9031
H -0.4624 -2.9241 -1.1890
H 2.5566 1.9591 -0.6455
C -2.0122 0.0816 -0.3925

**C[C@@H]1CS[C@@H]2C[C@](C(F)F)(C(C)(C)C)SCC[C@H]12, C14H24F2S2**

Rotational constants (GHz): 0.590, 0.249, 0.239

42
C14H24F2S2
C -1.5704 -0.1465 -2.7986
C -2.9898 1.3606 -1.4717
H -1.8415 -1.0131 -2.1958
H 1.1195 -2.5691 0.5310
H -1.3880 3.2706 -2.4681
H -2.3278 -0.0482 -3.5770
H 3.8630 -0.9319 2.5561
C 1.7141 -1.1001 2.7710
C -1.2069 2.2974 -2.9247
H 2.6813 -1.8117 0.2791
H -3.3619 0.4936 -0.9280
H -1.2383 -0.8580 -0.1709
C -0.1282 -0.1674 1.5267
H 0.5650 -2.2133 4.2545
S 1.1490 0.5481 -1.4857
H -3.0876 2.2378 -0.8394
F -1.3285 3.0086 0.2901
H 0.1889 3.1298 -0.9897
C 3.1245 -1.6554 2.9025
C -0.2029 2.4493 -0.2369
C -0.4939 1.0536 -0.8000
C -0.9939 0.0961 0.2935
H 0.2105 -1.6404 -1.3945
H 1.9209 0.3027 1.1469
H -0.1449 0.7172 2.1597
C 0.6497 -2.1221 3.1737
H 3.2477 -2.5712 2.3249
H 0.8748 -3.1056 2.7605
H -1.8418 2.2327 -3.8081
H 3.3474 -1.8896 3.9433
H -0.6121 -0.3322 -3.2795
C 1.1798 -1.2249 -1.1344
H 1.6164 -0.2446 3.4459
H -3.6350 1.4974 -2.3404
H -0.1693 2.2452 -3.2565
C 1.3340 -0.5886 1.3731
H -1.9402 0.4970 0.6586
C -1.5537 1.1456 -1.9748
F 0.6978 2.4167 0.7801
S -0.9226 -1.5237 2.4812
C 1.6076 -1.6222 0.2855
H 1.8871 -1.6200 -1.8634

**C=C(C)c1ccc(NC(C)=O)cc1, C11H13NO**

Rotational constants (GHz): 2.589, 0.350, 0.312

26
C11H13NO
C 0.7421 -1.4013 0.4582
H 0.0730 -3.0282 2.7614
C -1.9174 4.2693 -1.6100
C 0.3322 -3.5179 1.8218
C 1.3128 -0.7990 -0.6698
H -0.1674 2.5510 -1.9256
H -2.2917 5.0850 -1.0000
H -1.6864 0.9289 1.0375
C -1.7113 3.0645 -0.7218
C -0.8502 0.4482 0.5602
C 0.8271 0.3968 -1.1644
H 0.7944 -4.4730 2.0601
H 1.2830 0.8381 -2.0425
N -0.6846 2.2488 -1.1194
H 2.8952 -3.9946 1.2053
C -0.3502 -0.7582 1.0418
H -1.0083 4.5804 -2.1212
C -0.2554 1.0366 -0.5529
C 1.2687 -2.6703 1.0075
H -2.6721 4.0277 -2.3573
H 2.1332 -1.2827 -1.1803
H -0.8281 -1.1932 1.9079
H -0.5986 -3.7015 1.2849
O -2.4209 2.8429 0.2390
C 2.5364 -3.0551 0.8096
H 3.2445 -2.4434 0.2700

**Cc1c(O)ccc2ccccc12, C11H10O**

Rotational constants (GHz): 1.902, 0.789, 0.560

22
C11H10O
C -0.0618 -1.4941 1.0764
C -0.6294 -2.6623 0.6323
H 0.3980 0.7873 2.8373
H 0.0780 2.7335 -2.1088
H 1.5514 1.9840 2.2471
C 0.5739 0.8756 0.6991
H -0.9447 0.6352 -2.8955
C -0.5667 -0.4353 -1.0566
C 0.5878 1.9479 -0.1628
H -1.5652 -1.7014 -2.4849
C 1.1552 0.9883 2.0784
O 1.1503 3.1220 0.2633
C -0.5248 0.6998 -1.9007
H -1.6245 -3.6719 -1.0019
C 0.0414 1.8642 -1.4632
C -1.1469 -1.6520 -1.4878
H 1.9626 0.2693 2.2228
C -1.1802 -2.7467 -0.6636
H 0.3547 -1.4492 2.0721
C -0.0119 -0.3433 0.2477
H 1.0569 3.7759 -0.4318
H -0.6540 -3.5268 1.2809

**NC(=O)CN[C@@H]1CC[C@H](C(=O)c2nnon2)CCO1, C10H15N5O4**

Rotational constants (GHz): 1.034, 0.170, 0.168

34
C10H15N5O4
H 0.5428 0.8724 -0.9827
H 2.8600 0.1340 -0.2156
H -0.4459 -0.6581 -5.1466
H 1.4031 -0.1716 -2.0888
H -1.5323 -1.7870 -4.4346
H -1.9483 -0.2543 1.5370
H -0.0532 -0.8043 2.7852
N 1.4139 2.5974 5.0676
H -1.7978 -1.7130 -0.3028
C 0.1163 -0.8677 1.7105
C 1.5179 -0.2987 1.4045
C -2.4606 -0.3383 -2.4768
O -0.7440 1.0616 -3.3756
H 2.2548 -1.5194 -0.1868
H 0.1243 -1.9289 1.4570
C 1.5340 1.4349 3.2913
H -3.3718 0.1399 -2.8415
H 2.2182 -0.8244 2.0604
C 0.9385 -0.1356 -1.1049
C 1.9709 -0.4755 -0.0432
C -1.2923 -0.7509 -0.4109
N 1.3668 2.7016 3.8260
C 1.5695 1.1529 1.8190
H -2.6384 -1.4140 -2.4589
N -2.1808 0.1195 -1.1324
H -1.8012 1.0591 -1.1821
O 1.6354 2.0889 1.0586
H -0.8234 0.9036 0.8784
O -0.1042 -1.1057 -1.1162
N 1.6859 0.5455 4.2279
C -1.3619 0.0182 -3.4690
O 1.6209 1.2321 5.3800
C -1.0228 -0.1678 0.9693
N -1.1942 -0.8464 -4.5036

**C#CCC/C(O)=C\NC(C)=O, C8H11NO2**

Rotational constants (GHz): 1.460, 0.727, 0.529

22
C8H11NO2
C 2.1580 1.0052 -1.1419
C 1.9366 0.5779 0.3168
C 0.2157 -1.2392 0.6075
H -3.9284 -0.2426 0.2277
C 1.4788 -0.8355 0.4477
H -2.8809 1.1806 0.3803
C 0.8997 1.1007 -1.8813
C -0.1561 1.1860 -2.4586
H 2.8810 0.6700 0.8538
H 2.6565 1.9744 -1.1680
H -0.0455 -2.2755 0.7743
H 1.2147 1.2428 0.7895
O 2.5317 -1.7118 0.3640
H -1.0689 1.2565 -2.9968
H -0.8512 0.4028 -0.0904
H -3.6972 0.4997 1.8044
C -2.0684 -0.6884 1.1455
O -2.2062 -1.6891 1.8245
H 2.8150 0.2882 -1.6347
N -0.8751 -0.3540 0.5721
H 2.1952 -2.6108 0.3982
C -3.2050 0.2622 0.8655